Computed geometry and vibrations (isolated molecules, Å, at the energy minimum)

**COC(=O)OC[SiH3], C3H8O3Si**

15
COC(=O)OC[SiH3] C3H8O3Si
C -0.469 -0.197 -1.411
H -0.962 0.763 -1.568
H -0.335 1.591 3.085
O 0.663 0.255 1.849
H 1.636 0.341 -3.109
H 1.232 -1.989 -2.634
Si 0.601 -0.681 -2.881
C 0.115 0.602 3.124
H -1.255 -0.931 -1.225
O 0.392 -0.113 -0.258
H -0.282 -0.767 -4.060
H -0.637 -0.123 3.423
C -0.238 0.217 0.872
H 0.953 0.590 3.810
O -1.414 0.441 0.984

Harmonic vibrations (cm^-1): 44, 102, 121, 139, 161, 205, 248, 332, 477, 515, 635, 700, 794, 807, 868, 938, 960, 962, 975, 1018, 1158, 1191, 1232, 1253, 1292, 1357, 1481, 1490, 1499, 1511, 1806, 2259, 2272, 2276, 3051, 3068, 3101, 3152, 3184
Zero-point energy: 3.015 eV
Entropy at 298.15 K (vibrations below 60 cm^-1 counted as 60): 391.3 J/(mol K)
Rotational constants (GHz): 7.680, 0.901, 0.822

**COC(=O)OC[Si](C)(C)C, C6H14O3Si**

24
COC(=O)OC[Si](C)(C)C C6H14O3Si
H 0.779 0.269 -1.546
C 1.566 -2.752 -0.670
Si 0.832 -1.376 0.357
O -1.628 2.774 0.037
H -0.106 -2.745 2.198
H 2.325 -2.374 -1.356
C -1.138 1.858 -0.799
H -2.641 4.507 0.166
O -0.534 0.918 -0.075
H 2.920 -0.086 0.673
H -1.619 4.369 -1.291
H 1.717 0.339 1.890
H 0.802 -3.260 -1.259
H -1.298 -2.506 0.920
H -3.144 3.471 -1.198
H -0.948 -1.200 2.052
C -0.503 -2.019 1.486
C 0.050 -0.153 -0.851
H 2.041 -3.497 -0.030
O -1.230 1.883 -1.997
C -2.301 3.848 -0.625
C 2.150 -0.490 1.331
H 2.636 -1.160 2.042
H -0.730 -0.618 -1.457

Harmonic vibrations (cm^-1): 32, 37, 70, 114, 138, 147, 154, 158, 174, 177, 185, 203, 225, 232, 296, 337, 515, 615, 674, 680, 698, 705, 717, 734, 790, 806, 825, 868, 885, 887, 967, 1011, 1155, 1192, 1232, 1250, 1290, 1290, 1291, 1297, 1355, 1458, 1461, 1462, 1468, 1471, 1479, 1481, 1490, 1498, 1511, 1803, 3029, 3030, 3031, 3039, 3067, 3088, 3112, 3112, 3114, 3115, 3118, 3119, 3149, 3181
Zero-point energy: 5.349 eV
Entropy at 298.15 K (vibrations below 60 cm^-1 counted as 60): 498.3 J/(mol K)
Rotational constants (GHz): 2.377, 0.489, 0.468

**COC(=O)OCc1ccc(Cl)cc1, C9H9ClO3**

22
COC(=O)OCc1ccc(Cl)cc1 C9H9ClO3
H 1.441 1.191 0.903
H 1.485 -1.050 -1.993
O -2.020 1.157 -2.067
C 1.241 0.152 1.124
H 1.649 0.636 -1.449
C 1.186 -0.279 2.444
C 1.071 -0.279 -1.350
C 0.744 -2.075 0.367
C 1.023 -0.740 0.076
O -0.243 2.011 -0.970
O -0.253 -0.060 -1.881
C -2.708 2.387 -1.816
H -2.201 3.211 -2.310
H 0.573 -2.774 -0.441
C 0.682 -2.520 1.681
H 1.360 0.405 3.261
Cl 0.839 -2.158 4.350
C -0.785 1.123 -1.576
H -2.756 2.582 -0.748
H -3.701 2.248 -2.226
C 0.906 -1.613 2.708
H 0.469 -3.553 1.911

Harmonic vibrations (cm^-1): 23, 40, 74, 97, 139, 164, 191, 233, 275, 319, 349, 399, 415, 428, 497, 590, 642, 669, 699, 742, 808, 822, 843, 865, 923, 968, 986, 1000, 1020, 1038, 1119, 1126, 1150, 1191, 1198, 1230, 1246, 1288, 1317, 1325, 1350, 1414, 1442, 1485, 1499, 1500, 1511, 1533, 1624, 1648, 1798, 3068, 3091, 3151, 3151, 3181, 3183, 3199, 3213, 3215
Zero-point energy: 4.569 eV
Entropy at 298.15 K (vibrations below 60 cm^-1 counted as 60): 463.9 J/(mol K)
Rotational constants (GHz): 1.619, 0.299, 0.283

**COC(=O)OCc1ccco1, C7H8O4**

19
COC(=O)OCc1ccco1 C7H8O4
H 0.634 -4.172 -0.285
O -1.576 1.905 -1.107
H 0.998 -0.518 1.997
H -1.867 3.576 0.092
C 1.434 0.174 -0.886
H 2.019 -0.066 -1.768
C -0.457 1.487 -0.524
H -3.253 2.989 -0.869
H -2.737 2.117 0.600
H 0.513 -3.216 2.270
C 0.761 -3.182 0.112
O 1.036 -2.211 -0.795
C 0.711 -2.669 1.365
C 1.163 -1.046 -0.096
H 1.951 0.909 -0.276
O -0.118 1.730 0.606
C -2.408 2.700 -0.255
O 0.225 0.762 -1.411
C 0.973 -1.270 1.229

Harmonic vibrations (cm^-1): 42, 53, 75, 131, 153, 200, 218, 299, 362, 394, 557, 612, 652, 697, 753, 764, 812, 842, 889, 900, 914, 944, 1000, 1007, 1037, 1111, 1147, 1188, 1191, 1230, 1258, 1261, 1325, 1330, 1410, 1435, 1479, 1490, 1499, 1511, 1540, 1643, 1798, 3068, 3105, 3152, 3169, 3184, 3262, 3275, 3292
Zero-point energy: 4.008 eV
Entropy at 298.15 K (vibrations below 60 cm^-1 counted as 60): 423.4 J/(mol K)
Rotational constants (GHz): 2.621, 0.605, 0.572

**COCCOC(=O)OCB(O)O, C5H11BO6**

23
COCCOC(=O)OCB(O)O C5H11BO6
O 3.250 2.086 -0.072
O -0.566 0.059 -0.302
H 0.682 3.751 -1.694
H -3.534 -3.685 0.508
O 0.871 1.190 1.011
H 0.322 -1.342 0.946
H 4.236 3.637 -1.628
H 0.672 3.596 0.064
H -2.109 -4.553 -0.106
O -1.706 -2.981 1.180
C 1.009 3.132 -0.864
C -0.663 -0.938 0.727
C 0.250 1.066 -0.023
H -1.157 -2.429 -0.736
C -2.533 -4.043 0.764
H -1.071 -0.495 1.632
O 3.288 3.763 -1.719
H -2.603 -4.743 1.591
H 2.637 1.648 0.533
H -2.555 -1.568 -0.068
C -1.580 -2.002 0.180
B 2.594 2.957 -0.873
O 0.267 1.894 -1.050

Harmonic vibrations (cm^-1): 26, 53, 61, 78, 91, 116, 139, 181, 222, 233, 236, 273, 306, 377, 441, 460, 532, 618, 659, 728, 769, 798, 817, 836, 891, 965, 993, 1032, 1043, 1108, 1118, 1163, 1174, 1184, 1194, 1243, 1246, 1292, 1296, 1305, 1351, 1402, 1428, 1456, 1468, 1482, 1489, 1502, 1514, 1525, 1538, 1763, 2994, 3001, 3035, 3058, 3058, 3083, 3143, 3147, 3149, 3715, 3848
Zero-point energy: 4.987 eV
Entropy at 298.15 K (vibrations below 60 cm^-1 counted as 60): 489.4 J/(mol K)
Rotational constants (GHz): 3.330, 0.289, 0.280